**Calculated electron affinities of radicals (gas phase, 298.15 K, from a machine-learned potential, ±2 kJ/mol)**

radical: anion; electron affinity (kJ/mol)
C=Cc1cocc1[N]C(C)=O: C=Cc1cocc1[N-]C(C)=O; 257.0
[CH2]C(=O)Nc1cocc1C=C: C=Cc1cocc1NC([CH2-])=O; 179.9